Distorted molecules: calculated positions (Å), displacements from the relaxed shape (Å), forces (meV/Å, ±9) and work on the way back, half of force times distance (meV); atoms in the order of the SMILES, hydrogens last

**COc1ccc(-c2ccnc(CC(C)=O)n2)cc1**

Positions:
C1 -2.992 -3.835 -2.660
O2 -1.844 -4.129 -1.849
C3 -1.256 -3.067 -1.187
C4 -0.137 -3.407 -0.457
C5 0.555 -2.452 0.267
C6 0.079 -1.091 0.266
C7 0.783 -0.015 1.071
C8 1.889 -0.250 1.804
C9 2.430 0.845 2.487
N10 1.932 2.041 2.436
C11 0.822 2.194 1.649
C12 0.218 3.522 1.528
C13 0.274 4.061 0.096
C14 1.537 3.799 -0.639
O15 -0.673 4.633 -0.354
N16 0.216 1.191 0.967
C17 -1.082 -0.819 -0.413
C18 -1.724 -1.793 -1.176
H19 -2.756 -3.107 -3.397
H20 -3.776 -3.420 -1.991
H21 -3.316 -4.809 -3.097
H22 0.272 -4.444 -0.444
H23 1.409 -2.697 0.854
H24 2.356 -1.235 1.947
H25 3.334 0.685 3.110
H26 0.745 4.158 2.139
H27 -0.832 3.545 1.820
H28 1.574 2.793 -0.995
H29 2.405 4.014 -0.034
H30 1.539 4.437 -1.551
H31 -1.452 0.204 -0.427
H32 -2.614 -1.505 -1.751

Displacements:
C1 -0.017 -0.001 -0.038
O2 -0.026 -0.005 0.008
C3 -0.006 0.029 -0.004
C4 -0.031 0.004 -0.012
C5 0.010 -0.021 -0.010
C6 0.003 0.019 -0.022
C7 0.030 0.030 0.018
C8 -0.001 0.019 -0.032
C9 -0.003 0.030 -0.009
N10 0.013 -0.007 0.016
C11 -0.008 0.030 -0.008
C12 0.006 -0.003 0.007
C13 0.013 0.000 -0.002
C14 0.006 -0.023 0.036
O15 0.000 -0.038 0.014
N16 -0.018 0.005 -0.006
C17 -0.016 -0.008 0.041
C18 0.007 -0.004 0.009
H19 0.001 -0.004 0.004
H20 0.006 0.043 -0.002
H21 -0.044 -0.038 -0.020
H22 0.020 -0.013 0.012
H23 -0.018 0.010 0.019
H24 0.016 0.009 0.013
H25 0.018 -0.017 -0.002
H26 -0.015 -0.062 -0.021
H27 -0.001 0.042 -0.007
H28 -0.001 0.021 -0.029
H29 0.003 -0.007 0.016
H30 -0.006 -0.007 0.013
H31 -0.018 0.000 0.024
H32 -0.003 0.013 -0.004

Forces:
C1 -381 -931 1596
O2 87 577 -193
C3 -675 -1959 -757
C4 1966 -1060 938
C5 -1277 1638 -444
C6 1214 -1032 1195
C7 -2231 -1239 -2100
C8 1827 -384 1487
C9 1177 -1806 410
N10 -1343 1769 -748
C11 261 -2152 210
C12 -1376 -477 -1361
C13 191 -846 1162
C14 47 1427 -1543
O15 -668 658 -694
N16 902 1503 870
C17 -143 728 -611
C18 -1185 1313 -378
H19 208 478 -847
H20 180 -355 -559
H21 292 940 319
H22 -726 900 -199
H23 451 -346 123
H24 -378 601 -293
H25 -659 257 -397
H26 1253 1687 1440
H27 91 -214 5
H28 30 -813 61
H29 241 -65 207
H30 118 -320 676
H31 25 -280 77
H32 474 -198 352

Work:
C1 27
O2 3
C3 25
C4 38
C5 21
C6 21
C7 71
C8 28
C9 31
N10 21
C11 34
C12 8
C13 0
C14 44
O15 17
N16 7
C17 14
C18 8
H19 3
H20 7
H21 27
H22 14
H23 5
H24 2
H25 8
H26 77
H27 5
H28 9
H29 -2
H30 -5
H31 -1
H32 3

Sum of the work: 571 meV. Energy above the relaxed shape: 565 meV

**C=CC[C@@H]1CC[C@H]1CCl**

Positions:
C1 0.582 2.790 -0.053
C2 0.046 1.835 -0.998
C3 -1.059 1.073 -0.450
C4 -0.725 -0.236 -0.442
C5 -1.480 -1.501 -0.059
C6 -0.109 -2.145 0.707
C7 0.286 -0.800 0.653
C8 1.899 -0.734 0.212
Cl9 2.958 -1.492 1.748
H10 0.171 3.213 0.988
H11 1.381 3.468 -0.369
H12 0.442 1.998 -2.062
H13 -1.470 1.337 0.524
H14 -1.940 1.331 -1.167
H15 -0.201 -0.769 -1.635
H16 -2.302 -0.919 0.776
H17 -2.126 -1.907 -0.781
H18 -0.406 -2.619 1.781
H19 0.272 -2.797 0.128
H20 0.197 -0.355 1.448
H21 2.198 0.401 0.178
H22 2.153 -1.254 -0.742

Displacements:
C1 0.049 -0.183 -0.004
C2 0.026 -0.228 -0.122
C3 0.020 -0.040 0.067
C4 -0.116 0.094 0.073
C5 0.092 -0.074 -0.048
C6 0.260 -0.029 0.038
C7 -0.106 -0.022 0.073
C8 0.049 0.066 -0.005
Cl9 0.139 0.076 0.234
H10 0.021 0.117 0.032
H11 0.039 -0.153 -0.014
H12 0.011 0.029 -0.185
H13 0.000 -0.027 0.052
H14 -0.034 0.115 0.059
H15 0.015 -0.168 -0.135
H16 -0.037 0.099 0.051
H17 0.007 0.084 -0.028
H18 0.110 -0.069 0.127
H19 0.185 0.065 0.111
H20 -0.045 -0.169 -0.037
H21 -0.051 0.201 0.102
H22 0.133 0.137 -0.060

Forces:
C1 -1084 -35 -1264
C2 3053 6072 3454
C3 -4459 4028 -2843
C4 5017 -10382 -2648
C5 -2508 2522 4220
C6 -8834 862 4962
C7 6744 -507 -9503
C8 -835 2345 1917
Cl9 -1315 830 -2151
H10 562 -1999 -2266
H11 -109 -363 -181
H12 -895 -1186 1707
H13 604 652 202
H14 868 -859 963
H15 -1046 2182 2955
H16 2008 -2355 -1552
H17 -540 -1142 -865
H18 970 1147 -2629
H19 3071 -4436 -3985
H20 -872 4934 8344
H21 -210 -2407 48
H22 -188 96 1116

Work:
C1 21
C2 863
C3 220
C4 876
C5 310
C6 1067
C7 699
C8 -52
Cl9 312
H10 147
H11 -27
H12 180
H13 4
H14 36
H15 391
H16 193
H17 38
H18 153
H19 81
H20 552
H21 234
H22 39

Sum of the work: 6336 meV. Energy above the relaxed shape: 6677 meV